**Acidities of COC(=O)CC(=O)Nc1cccc(C=O)c1 (computed, isolated molecules, 298.15 K, from a machine-learned potential, ±3 kJ/mol)**

ion formed: atom, deprotonation enthalpy (kJ/mol)
- COC(=O)[CH-]C(=O)Nc1cccc(C=O)c1: C, 1390
- COC(=O)CC(=O)[N-]c1cccc(C=O)c1: N, 1421